Molecules in contact, computed (gas phase, best geometry found, against the relaxed molecules far apart, machine-learned potential, ±0.4 kJ/mol):

pair: energy gained on contact (kJ/mol), closest contact
c1ccc2[nH]ccc2c1 with S=C=S: 17, H···S 3.18 Å
c1ccsc1 with C[N+](=O)[O-]: 21, C···H 2.81 Å
CSSCCN with CNC(C)=O: 26, H···O 2.24 Å
S[C@@H]1CCCO1 with c1cc[nH]c1: 30, O···H 1.94 Å
CC=O with c1ccc2[nH]ccc2c1: 30, O···H 2.28 Å
C#CNC(=O)O with COC: 32, H···O 1.84 Å
O=[N+]([O-])/C=C/O with C1CCOC1: 51, H···O 1.69 Å
CS[C@@H](O)Cl with CN(C)C: 55, H···N 1.71 Å